# Enthalpies of homolysis (calculated, isolated molecules, 298.15 K, machine-learned potential, ±0.02 eV)

## C#CCCC(=NCC(=C)C)OC

bond: radicals formed, enthalpy of homolysis (eV)
C-N: C#CCCC(=[N])OC + [CH2]C(=C)C, 2.931
C-C: C#C[CH2] + [CH2]C(=NCC(=C)C)OC, 3.137
C-O: C#CCCC([O])=NCC(=C)C + methyl radical ([CH3]), 3.174
C-H: C#CCCC(=N[CH]C(=C)C)OC + hydrogen atom ([H]), 3.431
C-C: C#CCCC(=N[CH2])OC + C=[C]C, 3.831
C-H: C#C[CH]CC(=NCC(=C)C)OC + hydrogen atom ([H]), 3.864
C-H: C#CCCC(=NCC([CH2])=C)OC + hydrogen atom ([H]), 3.880
C-H: C#CC[CH]C(=NCC(=C)C)OC + hydrogen atom ([H]), 4.054
C-C: C#CC[CH2] + C=C(C)CN=[C]OC, 4.118
C-O: C#CCC[C]=NCC(=C)C + methoxy radical (C[O]), 4.152
C-H: C#CCCC(=NCC(=C)C)O[CH2] + hydrogen atom ([H]), 4.291
C-C: C#CCCC(=NC[C]=C)OC + methyl radical ([CH3]), 4.336
C-H: [CH]=C(C)CN=C(CCC#C)OC + hydrogen atom ([H]), 4.865
C-C: [C]#C + [CH2]CC(=NCC(=C)C)OC, 5.443
C-H: [C]#CCCC(=NCC(=C)C)OC + hydrogen atom ([H]), 5.777

## CNC(=NO)c1nnc[nH]1

N-O: CNC(=[N])c1nnc[nH]1 + hydroxyl radical ([OH]), 2.800
C-N: methyl radical ([CH3]) + [NH]C(=NO)c1nnc[nH]1, 3.047
O-H: CNC(=N[O])c1nnc[nH]1 + hydrogen atom ([H]), 3.648
N-H: C[N]C(=NO)c1nnc[nH]1 + hydrogen atom ([H]), 3.799
C-H: [CH2]NC(=NO)c1nnc[nH]1 + hydrogen atom ([H]), 3.981
N-H: CNC(=NO)C1=NN=C[N]1 + hydrogen atom ([H]), 4.403
C-N: C[NH] + ON=[C]c1nnc[nH]1, 4.494
C-H: CNC(=NO)c1nn[c][nH]1 + hydrogen atom ([H]), 5.175
C-C: CN[C]=NO + [c]1nnc[nH]1, 5.330